## Enthalpies of isomers of C9H9NO (calculated, isolated molecules, 298.15 K, machine-learned potential, ±0.2 kcal/mol)

isomer               relative enthalpy (kcal/mol)
Nc1cccc(/C=C\C=O)c1  3.9
Nc1cccc(/C=C/C=O)c1  0.0